## Tautomers (calculated, gas phase, 298.15 K, ±1.2 kJ/mol)

tautomer A     tautomer B     ΔH (A to B) (kJ/mol)  ΔG (A to B) (kJ/mol)  B at equilibrium (%)
OC=CC=CF       O=CCC=CF       -17                   -19                   >99
OC=CC=C[SiH3]  O=CCC=C[SiH3]  -11                   -14                   >99